Geometry of FC(F)(F)c1cccc(/C=C\CCl)c1, C10H8ClF3 (computed, gas phase, Å, at the energy minimum):

22
FC(F)(F)c1cccc(/C=C\CCl)c1 C10H8ClF3
F -2.743 0.541 2.818
C -2.756 -0.518 2.002
F -3.803 -0.361 1.179
F -3.011 -1.596 2.751
C -1.472 -0.658 1.239
C -1.072 -1.913 0.792
C 0.101 -2.028 0.058
C 0.858 -0.901 -0.241
C 0.448 0.365 0.186
C 1.222 1.584 -0.101
C 1.847 1.893 -1.245
C 1.814 1.088 -2.495
Cl 3.356 0.184 -2.726
C -0.718 0.471 0.948
H -1.660 -2.786 1.033
H 0.435 -3.001 -0.273
H 1.788 -1.009 -0.782
H 1.264 2.310 0.703
H 2.402 2.821 -1.293
H 1.720 1.725 -3.369
H 1.019 0.350 -2.493
H -1.038 1.438 1.310

Rotational constants (GHz): 1.623, 0.245, 0.226